Bond dissociation enthalpies, calculated (gas phase, 298.15 K, some bonds left out, ±2 kJ/mol)

CON(C(=O)O)C1CO1

bond: radicals formed | bond dissociation enthalpy (kJ/mol)
O-H: CON(C([O])=O)C1CO1 + [H] | 459.0
C-O: CON([C]=O)C1CO1 + [OH] | 445.6
C-H: CON([C]1CO1)C(=O)O + [H] | 436.3
C-H: CON(C(=O)O)C1[CH]O1 + [H] | 433.0
C-H: [CH2]ON(C(=O)O)C1CO1 + [H] | 418.5
C-N: CO[N]C(=O)O + [CH]1CO1 | 336.9
C-N: CO[N]C1CO1 + O=[C]O | 317.5
N-O: C[O] + O=C(O)[N]C1CO1 | 237.3
C-O: [CH3] + [O]N(C(=O)O)C1CO1 | 231.7

CSc1nc(N(C)C(=O)c2nc(N)oc2C(CO)OCF)ns1

C-N: CSc1nc(N(C)C(=O)c2n[c]oc2C(CO)OCF)ns1 + [NH2] | 487.0
C-F: [CH2]OC(CO)c1oc(N)nc1C(=O)N(C)c1nsc(SC)n1 + [F] | 485.9
C-C: CSc1nc(N(C)C(=O)c2[c]oc(N)n2)ns1 + OC[CH]OCF | 477.6
C-N: CSc1n[c]ns1 + C[N]C(=O)c1nc(N)oc1C(CO)OCF | 453.6
O-H: CSc1nc(N(C)C(=O)c2nc(N)oc2C(C[O])OCF)ns1 + [H] | 447.7
C-C: CSc1nc(N(C)[C]=O)ns1 + Nc1n[c]c(C(CO)OCF)o1 | 443.3
C-H: CSc1nc(N(C)C(=O)c2nc(N)oc2C(CO)O[CH]F)ns1 + [H] | 425.4
C-H: [CH2]Sc1nc(N(C)C(=O)c2nc(N)oc2C(CO)OCF)ns1 + [H] | 401.7
C-H: [CH2]N(C(=O)c1nc(N)oc1C(CO)OCF)c1nsc(SC)n1 + [H] | 399.9
C-H: CSc1nc(N(C)C(=O)c2nc(N)oc2C([CH]O)OCF)ns1 + [H] | 395.4
C-O: CSc1nc(N(C)C(=O)c2nc(N)oc2C([O])CO)ns1 + [CH2]F | 392.9
N-H: CSc1nc(N(C)C(=O)c2nc([NH])oc2C(CO)OCF)ns1 + [H] | 377.2
C-S: C[S] + CN(C(=O)c1nc(N)oc1C(CO)OCF)c1n[c]sn1 | 374.1
C-N: C[N]c1nsc(SC)n1 + Nc1nc([C]=O)c(C(CO)OCF)o1 | 358.7
C-H: CSc1nc(N(C)C(=O)c2nc(N)oc2[C](CO)OCF)ns1 + [H] | 349.1
C-N: CSc1nc([N]C(=O)c2nc(N)oc2C(CO)OCF)ns1 + [CH3] | 344.7
C-C: CSc1nc(N(C)C(=O)c2nc(N)oc2[CH]OCF)ns1 + [CH2]O | 300.4
C-S: [CH3] + CN(C(=O)c1nc(N)oc1C(CO)OCF)c1nsc([S])n1 | 298.1
C-O: CSc1nc(N(C)C(=O)c2nc(N)oc2[CH]CO)ns1 + [O]CF | 295.0

O=C(O)Cc1cnco1

C-H: O=C(O)Cc1[c]nco1 + [H] | 501.3
C-H: O=C(O)Cc1cn[c]o1 + [H] | 497.1
O-H: [O]C(=O)Cc1cnco1 + [H] | 460.6
C-O: O=[C]Cc1cnco1 + [OH] | 459.8
C-C: [CH2]C(=O)O + [c]1cnco1 | 451.8
C-H: O=C(O)[CH]c1cnco1 + [H] | 338.1
C-C: O=[C]O + [CH2]c1cnco1 | 320.9

C#CCCC(=O)S

C-H: [C]#CCCC(=O)S + [H] | 558.4
C-C: [C]#C + [CH2]CC(=O)S | 523.1
C-H: C#CC[CH]C(=O)S + [H] | 392.4
C-H: C#C[CH]CC(=O)S + [H] | 375.4
S-H: C#CCCC(=O)[S] + [H] | 371.8
C-C: C#CC[CH2] + O=[C]S | 343.2
C-S: C#CCC[C]=O + [SH] | 311.4
C-C: C#C[CH2] + [CH2]C(=O)S | 309.0

CCC1CN1C1CC1

C-H: CCC1CN1C1[CH]C1 + [H] | 456.0
C-H: CCC1[CH]N1C1CC1 + [H] | 439.9
C-H: CC[C]1CN1C1CC1 + [H] | 435.8
C-H: CCC1CN1[C]1CC1 + [H] | 427.1
C-H: [CH2]CC1CN1C1CC1 + [H] | 425.3
C-H: C[CH]C1CN1C1CC1 + [H] | 406.1
C-C: [CH2]C + [CH]1CN1C1CC1 | 402.2
C-N: CCC1C[N]1 + [CH]1CC1 | 373.4
C-C: [CH3] + [CH2]C1CN1C1CC1 | 368.4

C#CC=CC(=O)COC(F)(F)F

C-C: [C]#C + [CH]=CC(=O)COC(F)(F)F | 579.5
C-H: [C]#CC=CC(=O)COC(F)(F)F + [H] | 560.3
C-F: C#CC=CC(=O)CO[C](F)F + [F] | 536.2
C-H: C#CC=[C]C(=O)COC(F)(F)F + [H] | 467.6
C-O: C#CC=CC(=O)C[O] + F[C](F)F | 430.0
C-H: C#C[C]=CC(=O)COC(F)(F)F + [H] | 424.2
C-C: [CH]=CC#C + O=[C]COC(F)(F)F | 415.6
C-O: C#CC=CC([CH2])=O + [O]C(F)(F)F | 376.8
C-H: C#CC=CC(=O)[CH]OC(F)(F)F + [H] | 373.4
C-C: C#CC=C[C]=O + [CH2]OC(F)(F)F | 340.0

C=CC1CCN(C(C)(C)C)C1

C-H: [CH]=CC1CCN(C(C)(C)C)C1 + [H] | 465.4
C-H: C=[C]C1CCN(C(C)(C)C)C1 + [H] | 452.1
C-H: [CH2]C(C)(C)N1CCC(C=C)C1 + [H] | 426.4
C-C: [CH]=C + CC(C)(C)N1C[CH]CC1 | 410.4
C-H: C=CC1[CH]CN(C(C)(C)C)C1 + [H] | 407.5
C-H: C=CC1C[CH]N(C(C)(C)C)C1 + [H] | 372.6
C-H: C=CC1[CH]N(C(C)(C)C)CC1 + [H] | 371.2
C-H: C=C[C]1CCN(C(C)(C)C)C1 + [H] | 342.5
C-C: C=CC1CCN([C](C)C)C1 + [CH3] | 334.4
C-N: C=CC1CC[N]C1 + C[C](C)C | 309.8